# Conformers (calculated, isolated molecules, atoms numbered as in the SMILES, hydrogens last, ±0.1 kcal/mol)

## FC(F)N1CCCO1

| conformer | shape | energy above the lowest (kcal/mol) |
| --- | --- | --- |
| 1 | F1-C2-N4-C5 -45° | 0.00 |
| 2 | F1-C2-N4-C5 -44° | 1.41 |
| 3 | F1-C2-N4-C5 179° | 1.68 |
| 4 | F1-C2-N4-C5 60° | 2.55 |

## CC(=O)Nc1ncc(C(=O)c2nnn([Si](C)(C)C)n2)cn1

| conformer | shape | energy above the lowest (kcal/mol) |
| --- | --- | --- |
| 1 | C1-C2-N4-C5 0°; C2-N4-C5-N6 -2°; C7-C8-C9-O10 166°; C8-C9-C11-N12 -18°; N13-N14-Si15-C16 118° | 0.00 |
| 2 | C1-C2-N4-C5 1°; C2-N4-C5-N6 179°; C7-C8-C9-O10 -9°; C8-C9-C11-N12 -13°; N13-N14-Si15-C16 -90° | 0.14 |
| 3 | C1-C2-N4-C5 0°; C2-N4-C5-N6 1°; C7-C8-C9-O10 -12°; C8-C9-C11-N12 -21°; N13-N14-Si15-C16 -138° | 0.18 |
| 4 | C1-C2-N4-C5 0°; C2-N4-C5-N6 0°; C7-C8-C9-O10 14°; C8-C9-C11-N12 -158°; N13-N14-Si15-C16 148° | 1.07 |
| 5 | C1-C2-N4-C5 -1°; C2-N4-C5-N6 -179°; C7-C8-C9-O10 -178°; C8-C9-C11-N12 177°; N13-N14-Si15-C16 -139° | 1.39 |

## O=C[C@H]1CCC[C@H](C(=O)Oc2cc3nncnc3cc2Cl)CC1

| conformer | shape | energy above the lowest (kcal/mol) |
| --- | --- | --- |
| 1 | O1-C2-C3-C4 -122°; C6-C7-C8-O9 -34°; C7-C8-O10-C11 -178°; C8-O10-C11-C12 -105° | 0.00 |
| 2 | O1-C2-C3-C4 -126°; C6-C7-C8-O9 -112°; C7-C8-O10-C11 -176°; C8-O10-C11-C12 -106° | 0.21 |
| 3 | O1-C2-C3-C4 -4°; C6-C7-C8-O9 -106°; C7-C8-O10-C11 -176°; C8-O10-C11-C12 -104° | 0.22 |
| 4 | O1-C2-C3-C4 0°; C6-C7-C8-O9 101°; C7-C8-O10-C11 176°; C8-O10-C11-C12 104° | 0.48 |
| 5 | O1-C2-C3-C4 -122°; C6-C7-C8-O9 -96°; C7-C8-O10-C11 178°; C8-O10-C11-C12 106° | 0.57 |

## COc1cccc(C(=O)OCO)c1

| conformer | shape | energy above the lowest (kcal/mol) |
| --- | --- | --- |
| 1 | C1-O2-C3-C4 -180°; C6-C7-C8-O9 176°; C7-C8-O10-C11 -179°; C8-O10-C11-O12 -68°; O10-C11-O12-H22 74°; hydrogen bond O12-H···O9 2.21 Å | 0.00 |
| 2 | C1-O2-C3-C4 180°; C6-C7-C8-O9 -2°; C7-C8-O10-C11 -178°; C8-O10-C11-O12 -68°; O10-C11-O12-H22 73°; hydrogen bond O12-H···O9 2.20 Å | 0.25 |
| 3 | C1-O2-C3-C4 1°; C6-C7-C8-O9 -2°; C7-C8-O10-C11 -179°; C8-O10-C11-O12 -68°; O10-C11-O12-H22 73°; hydrogen bond O12-H···O9 2.20 Å | 0.66 |
| 4 | C1-O2-C3-C4 0°; C6-C7-C8-O9 176°; C7-C8-O10-C11 -179°; C8-O10-C11-O12 -68°; O10-C11-O12-H22 73°; hydrogen bond O12-H···O9 2.20 Å | 0.73 |
| 5 | C1-O2-C3-C4 180°; C6-C7-C8-O9 177°; C7-C8-O10-C11 -180°; C8-O10-C11-O12 179°; O10-C11-O12-H22 -70° | 3.60 |

## C=CS(=O)(=O)CCC(=O)O

| conformer | shape | energy above the lowest (kcal/mol) |
| --- | --- | --- |
| 1 | C1-C2-S3-O4 2°; C2-S3-C6-C7 -177°; S3-C6-C7-C8 179°; C6-C7-C8-O9 1°; C7-C8-O10-H18 -180° | 0.00 |
| 2 | C1-C2-S3-O4 2°; C2-S3-C6-C7 104°; S3-C6-C7-C8 -71°; C6-C7-C8-O9 -8°; C7-C8-O10-H18 180° | 0.01 |
| 3 | C1-C2-S3-O4 133°; C2-S3-C6-C7 71°; S3-C6-C7-C8 -180°; C6-C7-C8-O9 4°; C7-C8-O10-H18 -180° | 0.28 |
| 4 | C1-C2-S3-O4 -9°; C2-S3-C6-C7 -61°; S3-C6-C7-C8 -61°; C6-C7-C8-O9 127°; C7-C8-O10-H18 177° | 1.28 |

## O=C(O)CC(O)(O)CCl

| conformer | shape | energy above the lowest (kcal/mol) |
| --- | --- | --- |
| 1 | O1-C2-O3-H10 -1°; O1-C2-C4-C5 -36°; C2-C4-C5-O6 -65°; C4-C5-O6-H13 158°; C4-C5-O7-H14 -43°; hydrogen bond O7-H···O1 1.90 Å | 0.00 |
| 2 | O1-C2-O3-H10 0°; O1-C2-C4-C5 -34°; C2-C4-C5-O6 -65°; C4-C5-O6-H13 168°; C4-C5-O7-H14 -47°; hydrogen bond O7-H···O1 1.91 Å | 0.36 |
| 3 | O1-C2-O3-H10 -2°; O1-C2-C4-C5 -12°; C2-C4-C5-O6 174°; C4-C5-O6-H13 178°; C4-C5-O7-H14 -59°; hydrogen bond O7-H···O1 2.06 Å | 1.92 |
| 4 | O1-C2-O3-H10 1°; O1-C2-C4-C5 -41°; C2-C4-C5-O6 164°; C4-C5-O6-H13 -99°; C4-C5-O7-H14 -29°; hydrogen bond O7-H···O1 1.85 Å | 2.18 |
| 5 | O1-C2-O3-H10 2°; O1-C2-C4-C5 -129°; C2-C4-C5-O6 -69°; C4-C5-O6-H13 45°; C4-C5-O7-H14 -165° | 2.47 |